Enthalpies of isomers (calculated, isolated molecules, 298.15 K)

**C17H26BrN3 (±1.3 kJ/mol)**

isomer	ΔH relative to the lowest isomer listed (kJ/mol)
Br[C@H]1CCc2cn(/C=C\CCC[C@H]3CCCCN3)nc2C1	0.0
Br[C@H]1CCc2cn(/C=C/CCC[C@@H]3CCCCN3)nc2C1	1.4
Br[C@H]1CCc2cn(/C=C/CCC[C@H]3CCCCN3)nc2C1	2.5
Br[C@H]1CCc2cn(/C=C\CCC[C@@H]3CCCCN3)nc2C1	7.9

**C8H15NO (±0.8 kJ/mol)**

isomer	ΔH relative to the lowest isomer listed (kJ/mol)
C=CC/C(CC(C)C)=N\O	0.0
C=CC/C(CC(C)C)=N/O	1.6

**C14H14O3 (±3 kJ/mol)**

isomer	ΔH relative to the lowest isomer listed (kJ/mol)
O=C(Cc1ccccc1)C[C@H](O)c1ccco1	0.0
COc1ccc(C/C(O)=C/c2ccco2)cc1	57.1

**C16H32N2O (±1.2 kJ/mol)**

isomer	ΔH relative to the lowest isomer listed (kJ/mol)
CC[C@H]1NCC[C@@H]2CCCN(CC)[C@H]2[C@H](C(C)C)O1	0.0
CC[C@H]1NCC[C@H]2CCCN(CC)[C@H]2[C@H](C(C)C)O1	14.4
CC[C@H]1NCC[C@H]2CCCN(CC)[C@@H]2[C@H](C(C)C)O1	14.9
CC[C@H]1NCC[C@H]2CCCN(CC)[C@H]2[C@@H](C(C)C)O1	15.7

**C14H18N6 (±4 kJ/mol)**

isomer	ΔH relative to the lowest isomer listed (kJ/mol)
C=CNc1ccc(C)c(/N=C(/CN)c2[nH]nnc2C)c1	0.0
CCc1nnc([C@H](C)N2c3ccnnc3[C@@H]3CC[C@@H]32)[nH]1	32.9

**C9H9N11O3S (±1.4 kJ/mol)**

isomer	ΔH relative to the lowest isomer listed (kJ/mol)
O=[N+]([O-])/C(=N\O)[C@](Cc1nc[nH]n1)(Nc1nnsn1)c1ncc[nH]1	0.0
O=[N+]([O-])/C(=N/O)[C@](Cc1nc[nH]n1)(Nc1nnsn1)c1ncc[nH]1	6.6

**C5H8O2 (±0.7 kJ/mol)**

isomer	ΔH relative to the lowest isomer listed (kJ/mol)
C=C(/C=C\O)OC	0.0
C=C(/C=C/O)OC	13.5

**C13H25N3O3 (±1.2 kJ/mol)**

isomer	ΔH relative to the lowest isomer listed (kJ/mol)
CC(=O)N[C@](O)(C1CCCCC1)[C@H]1CCO[C@@H]1NN	0.0
CC(=O)N[C@](O)(C1CCCCC1)[C@@H]1CCO[C@H]1NN	5.1
CC(=O)N[C@](O)(C1CCCCC1)[C@@H]1CCO[C@@H]1NN	9.4
CC(=O)N[C@](O)(C1CCCCC1)[C@H]1CCO[C@H]1NN	22.6